Bond dissociation enthalpy by substituent (calculated, gas phase, 298.15 K, from a machine-learned potential, ±0.6 kcal/mol)

substituent: molecule; product; bond dissociation enthalpy (kcal/mol)
4-pyridyl: COc1ccc(CCc2ccncc2)cc1; COc1ccc(C[CH]c2ccncc2)cc1 + [H]; 89.7
amino: COc1ccc(CCN)cc1; COc1ccc(C[CH]N)cc1 + [H]; 92.0
dimethylamino: COc1ccc(CCN(C)C)cc1; COc1ccc(C[CH]N(C)C)cc1 + [H]; 92.0
trimethylsilyl: COc1ccc(CC[Si](C)(C)C)cc1; COc1ccc(C[CH][Si](C)(C)C)cc1 + [H]; 97.4
chloro: COc1ccc(CCCl)cc1; COc1ccc(C[CH]Cl)cc1 + [H]; 98.0
acetoxy: COc1ccc(CCOC(C)=O)cc1; COc1ccc(C[CH]OC(C)=O)cc1 + [H]; 98.6
chloromethyl: COc1ccc(CCCCl)cc1; COc1ccc(C[CH]CCl)cc1 + [H]; 98.6
oxiranyl: COc1ccc(CCC2CO2)cc1; COc1ccc(C[CH]C2CO2)cc1 + [H]; 98.8
methyl: CCCc1ccc(OC)cc1; C[CH]Cc1ccc(OC)cc1 + [H]; 99.0
fluoromethyl: COc1ccc(CCCF)cc1; COc1ccc(C[CH]CF)cc1 + [H]; 100.4
H: CCc1ccc(OC)cc1; [CH2]Cc1ccc(OC)cc1 + [H]; 101.7
difluoromethyl: COc1ccc(CCC(F)F)cc1; COc1ccc(C[CH]C(F)F)cc1 + [H]; 101.9